Computed reaction energies (isolated molecules, 298.15 K, ±0.7 kcal/mol):

reaction: reaction enthalpy (kcal/mol)
CC(CCS(C)(=O)=O)O[N+](=O)[O-] + methane, C → CCC(C)O[N+](=O)[O-] + dimethyl sulfone, CS(C)(=O)=O: 2.8
CC(CCS(C)(=O)=O)O[N+](=O)[O-] + chlorine, ClCl → CS(=O)(=O)CCC(CCl)O[N+](=O)[O-] + hydrogen chloride, Cl: -25.1
CC(CCS(C)(=O)=O)O[N+](=O)[O-] + water, O → CC(O)CCS(C)(=O)=O + nitric acid, O[N+](=O)[O-]: 4.0
CC(CCS(C)(=O)=O)O[N+](=O)[O-] + chlorine, ClCl → CC(CC(Cl)S(C)(=O)=O)O[N+](=O)[O-] + hydrogen chloride, Cl: -25.8
CC(CCS(C)(=O)=O)S(C)(=O)=O + methane, C → CCCS(C)(=O)=O + CCS(C)(=O)=O: 5.3
CC(CCS(C)(=O)=O)S(C)(=O)=O + chlorine, ClCl → CS(=O)(=O)CCC(CCl)S(C)(=O)=O + hydrogen chloride, Cl: -25.5
CC(CCS(C)(=O)=O)S(C)(=O)=O + methane, C → CC(C)S(C)(=O)=O + CCS(C)(=O)=O: 3.3
CC(CCS(C)(=O)=O)S(C)(=O)=O + chlorine, ClCl → CC(CCS(C)(=O)=O)S(=O)(=O)CCl + hydrogen chloride, Cl: -22.5
CC(CCS(C)(=O)=O)[N+](=O)[O-] + methane, C → CCCS(C)(=O)=O + CC[N+](=O)[O-]: 5.7
CC(CCS(C)(=O)=O)[N+](=O)[O-] + 3 hydrogen, [H][H] → CC(N)CCS(C)(=O)=O + 2 water, O: -104.0
CC(CCS(C)(=O)=O)[N+](=O)[O-] + chlorine, ClCl → CC(CCS(=O)(=O)CCl)[N+](=O)[O-] + hydrogen chloride, Cl: -22.2
CC(CCS(C)(=O)=O)[N+](=O)[O-] + chlorine, ClCl → CC(CC(Cl)S(C)(=O)=O)[N+](=O)[O-] + hydrogen chloride, Cl: -25.9
CC(CCS(C)(=O)=O)c1ccccc1 + nitric acid, O[N+](=O)[O-] → CC(CCS(C)(=O)=O)c1cccc([N+](=O)[O-])c1 + water, O: -31.3
CC(CCS(C)(=O)=O)c1ccccc1 + chlorine, ClCl → CC(c1ccccc1)C(Cl)CS(C)(=O)=O + hydrogen chloride, Cl: -28.6
CC(CCS(C)(=O)=O)c1ccccc1 + nitric acid, O[N+](=O)[O-] → CC(CCS(C)(=O)=O)c1ccccc1[N+](=O)[O-] + water, O: -27.4
CC(CCS(C)(=O)=O)c1ccccc1 + chlorine, ClCl → CC(CCS(C)(=O)=O)c1cccc(Cl)c1 + hydrogen chloride, Cl: -29.8
CC(CCS)C(C)(C)C + chlorine, ClCl → CC(C(Cl)CS)C(C)(C)C + hydrogen chloride, Cl: -30.1
CC(CCS)C(C)(C)C + methane, C → CCC(C)C(C)(C)C + methanethiol, CS: 4.2
CC(CCS)C(C)(C)C + chlorine, ClCl → CC(CC(S)Cl)C(C)(C)C + hydrogen chloride, Cl: -28.2
CC(CCS)C(C)(C)C + methane, C → isobutane, CC(C)C + CC(C)CCS: 1.6
CC(CCS)C(F)(F)F + chlorine, ClCl → CC(C(Cl)CS)C(F)(F)F + hydrogen chloride, Cl: -28.1
CC(CCS)C(F)(F)F + methane, C → ethane, CC + FC(F)(F)CCCS: 3.4
CC(CCS)C(F)(F)F + chlorine, ClCl → CC(CC(S)Cl)C(F)(F)F + hydrogen chloride, Cl: -28.2
CC(CCS)C(F)(F)F + methane, C → CC(F)(F)F + CCCCS: 2.6
CC(CCS)C(N)=O + water, O → CC(CCS)C(=O)O + ammonia, N: 1.9
CC(CCS)C(N)=O + chlorine, ClCl → NC(=O)C(CCl)CCS + hydrogen chloride, Cl: -27.0
CC(CCS)C(N)=O + methane, C → CC(C)CCS + formamide, NC=O: 10.0
CC(CCS)C(N)=O + chlorine, ClCl → CC(Cl)(CCS)C(N)=O + hydrogen chloride, Cl: -30.5
CC(CCS)Cc1ccccc1 + chlorine, ClCl → CC(CCS)Cc1ccccc1Cl + hydrogen chloride, Cl: -30.1
CC(CCS)Cc1ccccc1 + chlorine, ClCl → CC(CCS)C(Cl)c1ccccc1 + hydrogen chloride, Cl: -29.4
CC(CCS)Cc1ccccc1 + chlorine, ClCl → SCCC(CCl)Cc1ccccc1 + hydrogen chloride, Cl: -30.2
CC(CCS)Cc1ccccc1 + nitric acid, O[N+](=O)[O-] → CC(CCS)Cc1cccc([N+](=O)[O-])c1 + water, O: -31.2